Proton affinities (computed, gas phase, 298.15 K, from a machine-learned potential, ±2 kJ/mol)

CP(C)C1CC(CN)CCC1NO

{"ion_formed": "C[PH+](C)C1CC(CN)CCC1NO", "atom": "P", "proton_affinity_kj_per_mol": 994.6}
{"ion_formed": "CP(C)C1CC(C[NH3+])CCC1NO", "atom": "N", "proton_affinity_kj_per_mol": 938.8}

CP(C)C1CC(Cc2coc(Br)c2)Cc2scnc21

{"ion_formed": "C[PH+](C)C1CC(Cc2coc(Br)c2)Cc2scnc21", "atom": "P", "proton_affinity_kj_per_mol": 987.1}
{"ion_formed": "CP(C)C1CC(Cc2coc(Br)c2)Cc2sc[nH+]c21", "atom": "N", "proton_affinity_kj_per_mol": 948.7}

CP(C)C1CC(Cl)(OC(F)(F)F)CO1

{"ion_formed": "C[PH+](C)C1CC(Cl)(OC(F)(F)F)CO1", "atom": "P", "proton_affinity_kj_per_mol": 932.8}
{"ion_formed": "CP(C)C1CC(Cl)(OC(F)(F)F)C[OH+]1", "atom": "O", "proton_affinity_kj_per_mol": 802.3}
{"ion_formed": "CP(C)C1CC(Cl)([OH+]C(F)(F)F)CO1", "atom": "O", "proton_affinity_kj_per_mol": 719.4}

CP(C)C1CC1(C)S

{"ion_formed": "C[PH+](C)C1CC1(C)S", "atom": "P", "proton_affinity_kj_per_mol": 969.7}

CP(C)C1CC1NS(=O)(=O)C12CCCC1CCC2

{"ion_formed": "C[PH+](C)C1CC1NS(=O)(=O)C12CCCC1CCC2", "atom": "P", "proton_affinity_kj_per_mol": 973.6}
{"ion_formed": "CP(C)C1CC1NS(=O)(=[OH+])C12CCCC1CCC2", "atom": "O", "proton_affinity_kj_per_mol": 858.8}

CP(C)C1CC2SCNC21

{"ion_formed": "C[PH+](C)C1CC2SCNC21", "atom": "P", "proton_affinity_kj_per_mol": 974.3}
{"ion_formed": "CP(C)C1CC2SC[NH2+]C21", "atom": "N", "proton_affinity_kj_per_mol": 934.0}
{"ion_formed": "CP(C)C1CC2[SH+]CNC21", "atom": "S", "proton_affinity_kj_per_mol": 862.6}

CP(C)C1CCC(F)(S)C1

{"ion_formed": "C[PH+](C)C1CCC(F)(S)C1", "atom": "P", "proton_affinity_kj_per_mol": 965.1}
{"ion_formed": "CP(C)C1CCC(F)([SH2+])C1", "atom": "S", "proton_affinity_kj_per_mol": 788.2}

CP(C)C1CCC(O)C1

{"ion_formed": "C[PH+](C)C1CCC(O)C1", "atom": "P", "proton_affinity_kj_per_mol": 992.6}

CP(C)C1CCC2(CCc3ccncc3)CCNCC12

{"ion_formed": "C[PH+](C)C1CCC2(CCc3ccncc3)CCNCC12", "atom": "P", "proton_affinity_kj_per_mol": 991.1}
{"ion_formed": "CP(C)C1CCC2(CCc3cc[nH+]cc3)CCNCC12", "atom": "N", "proton_affinity_kj_per_mol": 979.5}
{"ion_formed": "CP(C)C1CCC2(CCc3ccncc3)CC[NH2+]CC12", "atom": "N", "proton_affinity_kj_per_mol": 963.5}